# Enthalpies of isomers, calculated (isolated molecules, 298.15 K)

## C13H16N4 (±3 kJ/mol)

isomer: ΔH relative to the lowest isomer listed (kJ/mol)
- CC(C)c1cncnc1N(C)c1cccnc1: 40.3
- N[C@H]1CC[C@@H](/N=C/c2ccc3n[nH]cc3c2)C1: 85.4
- CNc1ncncc1CCCc1ccncc1: 0.0
- CN(C)c1cccc(CNc2ccnnc2)c1: 157.5
- c1ccc(CC[C@H]2NCNc3nc[nH]c32)cc1: 24.5
- CC(C)[C@H](Nc1nccnn1)c1ccccc1: 86.9
- NCc1cc(N)ccc1NCc1cccnc1: 22.9
- c1cc(CCCn2cc3c(n2)CCC3)cnn1: 176.3

## C13H25PS (±1 kJ/mol)

- CS[C@]1(P(C)C)CC[C@@H]2CCCC[C@H]2C1: 0.0
- CS[C@]1(P(C)C)CC[C@H]2CCCC[C@@H]2C1: 22.9
- CS[C@]1(P(C)C)CC[C@@H]2CCCC[C@@H]2C1: 19.7
- CS[C@]1(P(C)C)CC[C@H]2CCCC[C@H]2C1: 11.3

## C8H14ClN7O4S (±1.3 kJ/mol)

- Cn1nnnc1O[C@]1(S(=O)(=O)CN)CC[C@H](Cl)N1/C=N\O: 13.3
- Cn1nnnc1O[C@]1(S(=O)(=O)CN)CC[C@@H](Cl)N1/C=N/O: 0.0
- Cn1nnnc1O[C@]1(S(=O)(=O)CN)CC[C@H](Cl)N1/C=N/O: 2.2
- Cn1nnnc1O[C@]1(S(=O)(=O)CN)CC[C@@H](Cl)N1/C=N\O: 12.2

## C10H10O2S (±1 kJ/mol)

- COC(=O)/C=C/C=C/c1cccs1: 0.0
- COC(=O)/C=C\C=C\c1cccs1: 5.4
- COC(=O)/C=C/C=C\c1cccs1: 13.2
- COC(=O)/C=C\C=C/c1cccs1: 19.9

## C7H9BrN2 (±1.9 kJ/mol)

- CC(C)c1cnc(Br)cn1: 24.8
- CN(C)c1cnccc1Br: 78.0
- CC(C)c1ncc(Br)cn1: 11.7
- CC(C)c1nccc(Br)n1: 0.0
- CNc1ccc(Br)cc1N: 5.7
- CN(C)c1ncccc1Br: 57.3

## C5H4F2N2O2 (±0.9 kJ/mol)

- N#C/C=N\OC(=O)CC(F)F: 0.0
- N#C/C=N/OC(=O)CC(F)F: 2.5

## C10H12N2 (±0.9 kJ/mol)

- C/N=C\C=C/c1ccc(N)cc1: 27.7
- C/N=C/C=C/c1ccc(N)cc1: 0.0
- C/N=C/C=C\c1ccc(N)cc1: 13.6
- C/N=C\C=C\c1ccc(N)cc1: 14.7

## C6H11NO2 (±1.7 kJ/mol)

- CC(C)[C@H]1CN1C(=O)O: 0.0
- CN(C)[C@H]1CCOC1=O: 9.4